Computed bond dissociation enthalpies (isolated molecules, 298.15 K, ±2 kJ/mol)

**OC1CN(O)CCO1**

bond: radicals formed; bond dissociation enthalpy (kJ/mol)
O-H: [O]C1CN(O)CCO1 + [H] (hydrogen atom); 436
C-O: [OH] (hydroxyl radical) + ON1C[CH]OCC1; 415
C-H: OC1CN(O)[CH]CO1 + [H] (hydrogen atom); 405
C-H: OC1CN(O)C[CH]O1 + [H] (hydrogen atom); 404
C-H: OC1[CH]N(O)CCO1 + [H] (hydrogen atom); 403
C-H: O[C]1CN(O)CCO1 + [H] (hydrogen atom); 398
O-H: [O]N1CCOC(O)C1 + [H] (hydrogen atom); 311
N-O: OC1C[N]CCO1 + [OH] (hydroxyl radical); 265

**O=C(NCc1ccccc1)c1cccc(CO)c1**

C-H: O=C(NCc1cc[c]cc1)c1cccc(CO)c1 + [H] (hydrogen atom); 472
C-H: O=C(NCc1ccccc1)c1cc[c]c(CO)c1 + [H] (hydrogen atom); 472
C-H: O=C(NCc1ccccc1)c1c[c]cc(CO)c1 + [H] (hydrogen atom); 471
C-H: O=C(NCc1c[c]ccc1)c1cccc(CO)c1 + [H] (hydrogen atom); 471
C-H: O=C(NCc1[c]cccc1)c1cccc(CO)c1 + [H] (hydrogen atom); 470
C-H: O=C(NCc1ccccc1)c1[c]c(CO)ccc1 + [H] (hydrogen atom); 464
C-H: O=C(NCc1ccccc1)c1[c]ccc(CO)c1 + [H] (hydrogen atom); 464
N-H: O=C([N]Cc1ccccc1)c1cccc(CO)c1 + [H] (hydrogen atom); 446
O-H: [O]Cc1cccc(C(=O)NCc2ccccc2)c1 + [H] (hydrogen atom); 439
C-C: O=[C]NCc1ccccc1 + OCc1c[c]ccc1; 424
C-C: O=C(NCc1ccccc1)c1c[c]ccc1 + [CH2]O; 416
C-N: O=[C]c1cccc(CO)c1 + [NH]Cc1ccccc1; 405
C-C: [CH2]NC(=O)c1cccc(CO)c1 + [c]1ccccc1 (phenyl radical); 401
C-H: O=C(NCc1ccccc1)c1cccc([CH]O)c1 + [H] (hydrogen atom); 348
C-N: [NH]C(=O)c1cccc(CO)c1 + [CH2]c1ccccc1 (benzyl radical); 344
C-H: O=C(N[CH]c1ccccc1)c1cccc(CO)c1 + [H] (hydrogen atom); 342
C-O: [CH2]c1cccc(C(=O)NCc2ccccc2)c1 + [OH] (hydroxyl radical); 341

**O=C1NCC1Cc1ccccc1**

C-H: O=C1NCC1Cc1cc[c]cc1 + [H] (hydrogen atom); 472
C-H: O=C1NCC1Cc1c[c]ccc1 + [H] (hydrogen atom); 471
C-H: O=C1NCC1Cc1[c]cccc1 + [H] (hydrogen atom); 470
N-H: O=C1[N]CC1Cc1ccccc1 + [H] (hydrogen atom); 453
C-C: [CH2]C1CNC1=O + [c]1ccccc1 (phenyl radical); 432
C-H: O=C1N[CH]C1Cc1ccccc1 + [H] (hydrogen atom); 412
C-H: O=C1NC[C]1Cc1ccccc1 + [H] (hydrogen atom); 410
C-H: O=C1NCC1[CH]c1ccccc1 + [H] (hydrogen atom); 376
C-C: O=C1[CH]CN1 + [CH2]c1ccccc1 (benzyl radical); 334